Acidities (calculated, isolated molecules, 298.15 K, machine-learned potential, ±0.02 eV)

N#CC(O)CC(F)F:

ion formed: atom; deprotonation enthalpy (eV)
- N#CC([O-])CC(F)F: O; 14.995
- N#C[C-](O)CC(F)F: C; 15.906

CC(C)CC(O)[SiH3]:

- CC(C)CC([O-])[SiH3]: O; 15.806

CS(=O)(=O)C1CCC1S:

- CS(=O)(=O)C1CCC1[S-]: S; 14.607
- [CH2-]S(=O)(=O)C1CCC1S: C; 15.671
- CS(=O)(=O)[C-]1CCC1S: C; 15.814